## Bond lengths and angles of N#C/C=C/C=C\C=C\C#N, computed (isolated molecules, atoms numbered as in the SMILES, hydrogens last)

bond,length (Å)
N1#C2,1.159
C2-C3,1.426
C3=C4,1.346
C4-C5,1.444
C5=C6,1.351
C6-C7,1.444
C7=C8,1.346
C8-C9,1.426
C9#N10,1.159

angle,value (degrees)
N1-C2-C3,179.1
C2-C3-C4,122.1
C3-C4-C5,121.8
C4-C5-C6,125.8
C5-C6-C7,125.9
C6-C7-C8,121.8
C7-C8-C9,122.1
C8-C9-N10,179.1